**Calculated isomers of C11H11NO5 (gas phase, 298.15 K, ±1.1 kJ/mol)**

isomer: ΔH relative to the lowest isomer listed (kJ/mol)
- CO/C=C/C(=O)OCc1ccc([N+](=O)[O-])cc1: 0
- CO/C=C\C(=O)OCc1ccc([N+](=O)[O-])cc1: 21